Isomers, calculated (gas phase, 298.15 K)

C10H19N (±0.9 kJ/mol):

| isomer | ΔH relative to the lowest isomer listed (kJ/mol) |
| --- | --- |
| CC(C)[C@@H]1CCC=C[C@H]1CN | 0 |
| CC(C)[C@@H]1CCC=C[C@@H]1CN | 4 |

C13H15ClO2 (±1.1 kJ/mol):

| isomer | ΔH relative to the lowest isomer listed (kJ/mol) |
| --- | --- |
| CC(C)[C@@H]1COC(=O)[C@@H]1c1ccc(Cl)cc1 | 5 |
| CC(C)[C@@H]1COC(=O)[C@H]1c1ccc(Cl)cc1 | 0 |

C8H11NO3 (±0.9 kJ/mol):

| isomer | ΔH relative to the lowest isomer listed (kJ/mol) |
| --- | --- |
| O=C1NC(=O)[C@@H](C2CC2)[C@@H]1CO | 0 |
| O=C1NC(=O)[C@@H](C2CC2)[C@H]1CO | 7 |

C9H13NO (±0.9 kJ/mol):

| isomer | ΔH relative to the lowest isomer listed (kJ/mol) |
| --- | --- |
| C=C[C@@H](C#CC)O/C=C/CN | 0 |
| C=C[C@@H](C#CC)O/C=C\CN | 3 |

C16H19NO3S3 (±1.4 kJ/mol):

| isomer | ΔH relative to the lowest isomer listed (kJ/mol) |
| --- | --- |
| CS(=O)(=O)c1ccc([C@@H](O)[C@H]2CSC[C@H](S)c3c[nH]cc32)cc1 | 0 |
| CS(=O)(=O)c1ccc([C@@H](O)[C@H]2CSC[C@@H](S)c3c[nH]cc32)cc1 | 3 |
| CS(=O)(=O)c1ccc([C@@H](O)[C@@H]2CSC[C@H](S)c3c[nH]cc32)cc1 | 0 |
| CS(=O)(=O)c1ccc([C@@H](O)[C@@H]2CSC[C@@H](S)c3c[nH]cc32)cc1 | 0 |

C4H9ClN2 (±0.7 kJ/mol):

| isomer | ΔH relative to the lowest isomer listed (kJ/mol) |
| --- | --- |
| CN(/C=C\Cl)CN | 8 |
| CN(/C=C/Cl)CN | 0 |

C16H18N2O3 (±4 kJ/mol):

| isomer | ΔH relative to the lowest isomer listed (kJ/mol) |
| --- | --- |
| CC(C)c1cnc(O)n1CC(=O)[C@@H]1Cc2ccccc2O1 | 51 |
| O=[N+]([O-])[C@@H]1CCCC[C@H]1[C@H](O)c1cccc2cnccc12 | 229 |
| C(=C(/CO[C@@H]1CCCOC1)c1ccccc1)/c1ncon1 | 255 |
| O=C(O[C@@H]1NCC[C@H]1CCO)c1ccc2cnccc2c1 | 0 |

C12H14O2 (±1 kJ/mol):

| isomer | ΔH relative to the lowest isomer listed (kJ/mol) |
| --- | --- |
| CC/C=C\c1cccc(CC(=O)O)c1 | 6 |
| CC/C=C/c1cccc(CC(=O)O)c1 | 0 |